Conformers of CC(C)(CC#N)Cc1ccccc1 (calculated, isolated molecules, atoms numbered as in the SMILES, hydrogens last, ±0.4 kJ/mol)

conformer: shape | ΔE (kJ/mol)
1: C1-C2-C4-C5 -179°; C1-C2-C7-C8 -63°; C2-C7-C8-C9 86° | 0.0
2: C1-C2-C4-C5 -59°; C1-C2-C7-C8 -178°; C2-C7-C8-C9 93° | 4.1
3: C1-C2-C4-C5 60°; C1-C2-C7-C8 62°; C2-C7-C8-C9 -88° | 4.6
4: C1-C2-C4-C5 -60°; C1-C2-C7-C8 61°; C2-C7-C8-C9 -90° | 5.2